## Computed molecules in contact (isolated molecules, best geometry found, against the relaxed molecules far apart, machine-learned potential, ±0.1 kcal/mol)

{"pair": "C=C/C=C/CF with ethane (CC)", "energy_gained_on_contact_kcal_per_mol": 2.1}
{"pair": "ethane (CC) with indole (c1ccc2[nH]ccc2c1)", "energy_gained_on_contact_kcal_per_mol": 3.0}
{"pair": "C=CS with acetaldehyde (CC=O)", "energy_gained_on_contact_kcal_per_mol": 3.9}
{"pair": "CN1CC1 with acetonitrile (CC#N)", "energy_gained_on_contact_kcal_per_mol": 5.0}
{"pair": "N#C[C@@H]1CO1 with chlorobenzene (Clc1ccccc1)", "energy_gained_on_contact_kcal_per_mol": 5.2}
{"pair": "OCSCBr with acetic acid (CC(=O)O)", "energy_gained_on_contact_kcal_per_mol": 8.8}
{"pair": "N=CC=O with uracil (O=c1cc[nH]c(=O)[nH]1)", "energy_gained_on_contact_kcal_per_mol": 10.3}
{"pair": "chloride ([Cl-]) with dimethyl sulfide (CSC)", "energy_gained_on_contact_kcal_per_mol": 10.7}